Conformers (calculated, gas phase, atoms numbered as in the SMILES, hydrogens last, from a machine-learned potential, ±0.1 kcal/mol):

NC(=O)OC[C@H]1[C@@H](OCc2nnon2)[C@H](S)C[C@H]1N

conformer: shape, relative energy (kcal/mol)
1: H20-N1-C2-O3 -12°; N1-C2-O4-C5 179°; C2-O4-C5-C6 -108°; O4-C5-C6-C7 -50°; C6-C7-O8-C9 -83°; hydrogen bond N19-H···O3 2.11 Å, 0.00
2: H20-N1-C2-O3 -14°; N1-C2-O4-C5 179°; C2-O4-C5-C6 -106°; O4-C5-C6-C7 -47°; C6-C7-O8-C9 -76°; hydrogen bond N19-H···O3 2.10 Å, 0.15
3: H20-N1-C2-O3 -164°; N1-C2-O4-C5 178°; C2-O4-C5-C6 -79°; O4-C5-C6-C7 -179°; C6-C7-O8-C9 -165°, 0.46
4: H20-N1-C2-O3 14°; N1-C2-O4-C5 179°; C2-O4-C5-C6 -76°; O4-C5-C6-C7 169°; C6-C7-O8-C9 -68°, 0.76
5: H20-N1-C2-O3 -15°; N1-C2-O4-C5 178°; C2-O4-C5-C6 176°; O4-C5-C6-C7 -65°; C6-C7-O8-C9 -81°, 0.88

CC(C)(C)c1oc(C(=O)O)cc1CN

1: C1-C2-C5-O6 -110°; O6-C7-C8-O9 0°; C7-C8-O10-H24 180°; C11-C12-C13-N14 -80°; C12-C13-N14-H28 -55°, 0.00
2: C1-C2-C5-O6 -174°; O6-C7-C8-O9 180°; C7-C8-O10-H24 180°; C11-C12-C13-N14 -89°; C12-C13-N14-H28 59°, 0.08
3: C1-C2-C5-O6 179°; O6-C7-C8-O9 1°; C7-C8-O10-H24 -180°; C11-C12-C13-N14 -17°; C12-C13-N14-H28 -68°, 0.36
4: C1-C2-C5-O6 177°; O6-C7-C8-O9 -179°; C7-C8-O10-H24 -180°; C11-C12-C13-N14 80°; C12-C13-N14-H28 61°, 0.57
5: C1-C2-C5-O6 -127°; O6-C7-C8-O9 0°; C7-C8-O10-H24 180°; C11-C12-C13-N14 -42°; C12-C13-N14-H28 -53°, 0.68